Effects of one substituent, computed (isolated molecules, 298.15 K, machine-learned potential, ±0.5 kcal/mol):

Bond dissociation enthalpy

substituent: molecule | product | bond dissociation enthalpy (kcal/mol)
cyano: N#CCCc1cccc(CO)c1 | [CH2]CC#N + OCc1c[c]ccc1 | 103.8
mercapto: OCc1cccc(CCS)c1 | OCc1c[c]ccc1 + [CH2]CS | 102.6
hydroxy: OCCc1cccc(CO)c1 | [CH2]CO + OCc1c[c]ccc1 | 104.0
dimethylamino: CN(C)CCc1cccc(CO)c1 | [CH2]CN(C)C + OCc1c[c]ccc1 | 102.4
methyl: CCCc1cccc(CO)c1 | [CH2]CC + OCc1c[c]ccc1 | 102.7
methylsulfonyl: CS(=O)(=O)CCc1cccc(CO)c1 | [CH2]CS(C)(=O)=O + OCc1c[c]ccc1 | 102.7
fluoro: OCc1cccc(CCF)c1 | OCc1c[c]ccc1 + [CH2]CF | 103.5
H: CCc1cccc(CO)c1 | [CH2]C + OCc1c[c]ccc1 | 102.1
ethyl: CCCCc1cccc(CO)c1 | [CH2]CCC + OCc1c[c]ccc1 | 102.7
isopropyl: CC(C)CCc1cccc(CO)c1 | [CH2]CC(C)C + OCc1c[c]ccc1 | 102.9
vinyl: C=CCCc1cccc(CO)c1 | [CH2]CC=C + OCc1c[c]ccc1 | 103.0
carbamoyl: NC(=O)CCc1cccc(CO)c1 | [CH2]CC(N)=O + OCc1c[c]ccc1 | 103.6
methylthio: CSCCc1cccc(CO)c1 | [CH2]CSC + OCc1c[c]ccc1 | 102.2
cyclopropyl: OCc1cccc(CCC2CC2)c1 | OCc1c[c]ccc1 + [CH2]CC1CC1 | 103.1
benzyl: OCc1cccc(CCCc2ccccc2)c1 | OCc1c[c]ccc1 + [CH2]CCc1ccccc1 | 104.8
phenyl: OCc1cccc(CCc2ccccc2)c1 | OCc1c[c]ccc1 + [CH2]Cc1ccccc1 | 105.5
nitro: O=[N+]([O-])CCc1cccc(CO)c1 | [CH2]C[N+](=O)[O-] + OCc1c[c]ccc1 | 104.4
amino: NCCc1cccc(CO)c1 | [CH2]CN + OCc1c[c]ccc1 | 103.7
chloro: OCc1cccc(CCCl)c1 | OCc1c[c]ccc1 + [CH2]CCl | 102.5
acetyl: CC(=O)CCc1cccc(CO)c1 | [CH2]CC(C)=O + OCc1c[c]ccc1 | 103.1

phenyl: O=[N+]([O-])Nc1ccc(-c2ccccc2)cc1 | O=[N+]([O-])Nc1[c]cc(-c2ccccc2)cc1 + [H] | 113.6
cyclopropyl: O=[N+]([O-])Nc1ccc(C2CC2)cc1 | O=[N+]([O-])Nc1[c]cc(C2CC2)cc1 + [H] | 113.4
carbamoyl: NC(=O)c1ccc(N[N+](=O)[O-])cc1 | NC(=O)c1c[c]c(N[N+](=O)[O-])cc1 + [H] | 114.2
tert-butyl: CC(C)(C)c1ccc(N[N+](=O)[O-])cc1 | CC(C)(C)c1c[c]c(N[N+](=O)[O-])cc1 + [H] | 113.3
H: O=[N+]([O-])Nc1ccccc1 (nitroaminobenzene) | O=[N+]([O-])Nc1[c]cccc1 + [H] | 113.6
hydroxymethyl: O=[N+]([O-])Nc1ccc(CO)cc1 | O=[N+]([O-])Nc1[c]cc(CO)cc1 + [H] | 113.4
dimethylamino: CN(C)c1ccc(N[N+](=O)[O-])cc1 | CN(C)c1c[c]c(N[N+](=O)[O-])cc1 + [H] | 113.2

Proton affinity

substituent: molecule | product | proton affinity (kcal/mol)
cyclopropyl: CC(=O)COC(=O)C(N)C1CC1 | CC(=O)COC(=[OH+])C(N)C1CC1 | 214.8
methylthio: CSC(N)C(=O)OCC(C)=O | CSC(N)C(=[OH+])OCC(C)=O | 209.5
bromo: CC(=O)COC(=O)C(N)Br | CC(=O)COC(=[OH+])C(N)Br | 199.9
ethynyl: C#CC(N)C(=O)OCC(C)=O | C#CC(N)C(=[OH+])OCC(C)=O | 209.8
hydroxy: CC(=O)COC(=O)C(N)O | CC(=O)COC(=[OH+])C(N)O | 205.5
methylsulfonyl: CC(=O)COC(=O)C(N)S(C)(=O)=O | CC(=O)COC(=[OH+])C(N)S(C)(=O)=O | 203.5
H: CC(=O)COC(=O)CN | CC(=O)COC(=[OH+])CN | 211.4
acetoxy: CC(=O)COC(=O)C(N)OC(C)=O | CC(=O)COC(=[OH+])C(N)OC(C)=O | 209.8
ethyl: CCC(N)C(=O)OCC(C)=O | CCC(N)C(=[OH+])OCC(C)=O | 214.2
trifluoromethyl: CC(=O)COC(=O)C(N)C(F)(F)F | CC(=O)COC(=[OH+])C(N)C(F)(F)F | 202.6
methoxy: COC(N)C(=O)OCC(C)=O | COC(N)C(=[OH+])OCC(C)=O | 207.4
carboxy: CC(=O)COC(=O)C(N)C(=O)O | CC(=O)COC(=[OH+])C(N)C(=O)O | 200.7
cyano: CC(=O)COC(=O)C(N)C#N | CC(=O)COC(=[OH+])C(N)C#N | 198.8
phenyl: CC(=O)COC(=O)C(N)c1ccccc1 | CC(=O)COC(=[OH+])C(N)c1ccccc1 | 214.7
methyl: CC(=O)COC(=O)C(C)N | CC(=O)COC(=[OH+])C(C)N | 213.1
mercapto: CC(=O)COC(=O)C(N)S | CC(=O)COC(=[OH+])C(N)S | 207.6
fluoro: CC(=O)COC(=O)C(N)F | CC(=O)COC(=[OH+])C(N)F | 199.4
nitro: CC(=O)COC(=O)C(N)[N+](=O)[O-] | CC(=O)COC(=[OH+])C(N)[N+](=O)[O-] | 196.0
chloro: CC(=O)COC(=O)C(N)Cl | CC(=O)COC(=[OH+])C(N)Cl | 199.1
isopropyl: CC(=O)COC(=O)C(N)C(C)C | CC(=O)COC(=[OH+])C(N)C(C)C | 214.7